**Heats of reaction (calculated, isolated molecules, 298.15 K, ±1.8 to 4 kJ/mol)**

reaction	ΔH (kJ/mol)	ΔG (kJ/mol)
C=CCC(=O)C=C + water, O ⇌ C=CCC(O)(O)C=C	-23	27
C=CCC(=O)C=C + hydrogen bromide, Br ⇌ C=CCC(=O)C(C)Br	-72	-27
C=CCC(=O)C=C + hydrogen, [H][H] ⇌ C=CCC(=O)CC	-128	-93
C=CCC(=O)C=C + methane, C ⇌ propene, C=CC + C=CC(C)=O	5	-3
C=CCC(=O)C=C + hydrogen, [H][H] ⇌ C=CCC(O)C=C	-60	-21
C=CCC(=O)C=C + methanol, CO ⇌ C=CCC(O)(C=C)OC	-31	25
C=CCC(=O)C=C + bromine, BrBr ⇌ C=CCC(=O)C(Br)CBr	-112	-64
C=CCC(=O)C=C + hydrogen chloride, Cl ⇌ C=CC(=O)CCCCl	-70	-23
CC(C)(C)C1CC(=O)N(C#N)C1 + chlorine, ClCl ⇌ CC(C)(CCl)C1CC(=O)N(C#N)C1 + hydrogen chloride, Cl	-117	-114
CC(C)(C)C1CC(=O)N(C#N)C1 + chlorine, ClCl ⇌ CC(C)(C)C1(Cl)CC(=O)N(C#N)C1 + hydrogen chloride, Cl	-121	-116
CC(C)(C)C1CC(=O)N(C#N)C1 + water, O ⇌ CC(C)(C)C1CC(=O)N(C(N)=O)C1	-158	-108
CC(C)(C)C1CC(=O)N(C#N)C1 + methane, C ⇌ isobutane, CC(C)C + CC1CC(=O)N(C#N)C1	16	8
CC(C)(C)C1CC(=O)N(C#N)C1 + methane, C ⇌ ethane, CC + CC(C)C1CC(=O)N(C#N)C1	16	10
NC(=O)CC(=O)N=CC(=O)O + methane, C ⇌ C=NC(=O)CC(N)=O + acetic acid, CC(=O)O	6	-9
NC(=O)CC(=O)N=CC(=O)O + methanol, CO ⇌ COC(=O)C=NC(=O)CC(N)=O + water, O	-26	-20
NC(=O)CC(=O)N=CC(=O)O + methane, C ⇌ CCC(=O)N=CC(=O)O + formamide, NC=O	36	22
NC(=O)CC(=O)N=CC(=O)O ⇌ C=NC(=O)CC(N)=O + carbon dioxide, O=C=O	-32	-81
NC(=O)CC(=O)N=CC(=O)O + hydrogen, [H][H] ⇌ NC(=O)CC(=O)NCC(=O)O	-170	-136
NC(=O)CC(=O)N=CC(=O)O + methylamine, CN ⇌ CNC(=O)C=NC(=O)CC(N)=O + water, O	-46	-48
NC(=O)CC(=O)N=CC(=O)O + water, O ⇌ ammonia, N + O=C(O)C=NC(=O)CC(=O)O	12	9
NC(=O)CC(=O)N=CC(=O)O + chlorine, ClCl ⇌ NC(=O)C(Cl)C(=O)N=CC(=O)O + hydrogen chloride, Cl	-98	-98
C#CC=CC=C + methane, C ⇌ acetylene, C#C + C=CC=CC	36	36
C#CC=CC=C + water, O ⇌ C#CCC(O)C=C	-17	30
C#CC=CC=C + bromine, BrBr ⇌ C#CC(Br)C(Br)C=C	-73	-27
C#CC=CC=C + methane, C ⇌ C#CC=CC + ethylene, C=C	36	31
C#CC=CC=C + hydrogen, [H][H] ⇌ C#CCCC=C	-92	-57
C#CC=CC=C + hydrogen chloride, Cl ⇌ C#CC(Cl)CC=C	-20	23
C#CC=CC=C + 1,3-butadiene, C=CC=C ⇌ C#CC=CC1CC=CCC1	-148	-89
C#CC=CC=C + ethylene, C=C ⇌ C#CC1C=CCCC1	-151	-93
CC#CC=COP(=O)(O)O + hydrogen, [H][H] ⇌ CC=CC=COP(=O)(O)O	-166	-131
CC#CC=COP(=O)(O)O + methane, C ⇌ C=COP(=O)(O)O + CC#CC	25	13
CC#CC=COP(=O)(O)O + hydrogen chloride, Cl ⇌ CC#CC(Cl)COP(=O)(O)O	-39	2
CC#CC=COP(=O)(O)O + 1,3-butadiene, C=CC=C ⇌ CC#CC1CC=CCC1OP(=O)(O)O	-174	-114
CC#CC=COP(=O)(O)O + water, O ⇌ CC#CC(O)COP(=O)(O)O	-43	5
CC#CC=COP(=O)(O)O + water, O ⇌ CC#CCC(O)OP(=O)(O)O	-72	-28
CC#CC=COP(=O)(O)O + hydrogen, [H][H] ⇌ CC#CCCOP(=O)(O)O	-112	-82
CC#CC=COP(=O)(O)O + hydrogen chloride, Cl ⇌ CC#CCC(Cl)OP(=O)(O)O	-56	-14
CCc1cccc(CCS(C)(=O)=O)c1 + chlorine, ClCl ⇌ CCc1cccc(CC(Cl)S(C)(=O)=O)c1 + hydrogen chloride, Cl	-106	-105
CCc1cccc(CCS(C)(=O)=O)c1 + methane, C ⇌ ethane, CC + Cc1cccc(CCS(C)(=O)=O)c1	12	6
CCc1cccc(CCS(C)(=O)=O)c1 + chlorine, ClCl ⇌ CC(Cl)c1cccc(CCS(C)(=O)=O)c1 + hydrogen chloride, Cl	-125	-121
CCc1cccc(CCS(C)(=O)=O)c1 + chlorine, ClCl ⇌ CCc1ccc(Cl)c(CCS(C)(=O)=O)c1 + hydrogen chloride, Cl	-121	-120
CCc1cccc(CCS(C)(=O)=O)c1 + nitric acid, O[N+](=O)[O-] ⇌ CCc1cc(CCS(C)(=O)=O)cc([N+](=O)[O-])c1 + water, O	-126	-120
CCc1cccc(CCS(C)(=O)=O)c1 + nitric acid, O[N+](=O)[O-] ⇌ CCc1cc(CCS(C)(=O)=O)ccc1[N+](=O)[O-] + water, O	-114	-106
CCc1cccc(CCS(C)(=O)=O)c1 + chlorine, ClCl ⇌ CCc1cc(CCS(C)(=O)=O)ccc1Cl + hydrogen chloride, Cl	-122	-119